**Geometry, calculated (isolated molecules, Å, at the energy minimum)**

**C#Cc1ccsc1C(=O)c1nccc([C@@](C)(CC=O)CCC)n1, C18H18N2O2S**

41
C#Cc1ccsc1C(=O)c1nccc([C@@](C)(CC=O)CCC)n1
C 1.3830 0.8207 0.1710
C 0.8560 -1.4320 1.4410
C -0.3202 -1.8700 -2.5308
C 1.9680 -0.6666 1.7477
C 0.1029 -2.8612 -3.6070
O -2.4094 0.1513 1.7720
O 1.9433 1.9932 -1.8015
C 2.4830 5.6166 0.7671
H 0.4296 -2.3471 -4.5092
H 0.6550 -2.3445 1.9795
H 2.8971 6.6106 0.7914
C -2.3062 -0.7731 -0.4538
C 0.0130 -0.9732 0.4295
S 2.7866 4.5976 -0.5663
C -1.1993 -1.7479 -0.0507
C 1.8843 3.3209 0.1375
C 1.3463 3.6882 1.3599
C -0.3096 2.2073 2.7673
H -2.6463 -3.1677 0.6722
H -1.8980 -2.2185 1.9626
C 1.7001 5.0204 1.7146
H 2.6585 -0.9720 2.5233
H -1.0066 -3.5330 1.1750
C -1.7136 -2.7189 1.0154
C -2.8236 0.1193 0.6369
C -0.7823 -2.5989 -1.2755
H -3.1606 -1.3253 -0.8599
H -3.6438 0.7927 0.3297
H -1.0153 1.5932 3.2725
H -0.7204 -3.5240 -3.8769
H -1.9664 -0.1054 -1.2485
H -1.1233 -1.2406 -2.9178
H 1.3769 5.4952 2.6271
H 0.5067 -1.1995 -2.2986
H 0.9282 -3.4831 -3.2591
N 0.2923 0.1662 -0.2143
H 0.0140 -3.2747 -0.9467
N 2.2466 0.4789 1.1221
C 0.4725 2.8766 2.1367
C 1.7376 2.0647 -0.6065
H -1.6363 -3.2362 -1.5289

Rotational constants (GHz): 0.425, 0.161, 0.139

**C=C[C@@](C)(CO)c1nncnc1NO, C8H12N4O2**

26
C=C[C@@](C)(CO)c1nncnc1NO
N -0.1362 -2.8715 0.1373
C -1.3599 -3.0039 0.6699
H -1.0309 2.8818 0.1718
C 0.2722 -1.6270 -0.0473
C -0.5740 -0.5228 0.2941
H -1.7135 -4.0113 0.8368
O -1.8165 1.8417 1.7055
C 0.9664 1.2751 1.0806
H 1.6921 -0.6874 -1.1508
C 1.3526 1.6542 -1.7995
O 2.1517 -2.6201 -1.0053
H 2.1583 1.9384 -1.1365
H 1.8382 0.6368 0.9477
N 1.5325 -1.4624 -0.5218
C -1.3623 1.8640 0.3764
H -0.5699 0.8831 -2.0559
N -1.7607 -0.7726 0.7987
H 1.2680 2.3132 0.9419
H 1.5036 1.8088 -2.8580
H 1.5175 -3.3164 -0.7522
H -2.1679 1.6201 -0.3224
C 0.2071 1.1449 -1.3432
C -0.1611 0.9291 0.1072
H -2.2252 0.9752 1.8178
H 0.6029 1.1674 2.0994
N -2.1851 -2.0384 1.0078

Rotational constants (GHz): 0.895, 0.680, 0.437

**C=Cc1nsc2c1[C@@H](C[N+](=O)[O-])[C@@]2(NC)N(C)C, C11H16N4O2S**

34
C=Cc1nsc2c1[C@@H](C[N+](=O)[O-])[C@@]2(NC)N(C)C
H 1.6593 -0.6035 -1.6156
H 2.0051 -1.1001 2.9997
N -1.2949 -2.5064 0.9393
N 0.7226 -0.3615 -1.9106
C -1.9745 -0.9741 -1.7948
H -1.8384 -0.8007 -2.8686
H 2.7405 1.7725 3.8215
C 0.9849 0.6001 1.0310
H 1.0740 1.6118 -2.6633
C -0.0379 0.0787 -0.7654
C 2.3229 0.9787 3.2171
C 0.7781 0.6083 -2.9956
H 1.4931 0.2663 -3.7396
H -1.4703 -1.9042 -1.5495
C -2.0501 1.3913 -1.3529
H -0.3283 -1.4518 2.4313
H -3.0388 -1.0853 -1.5922
S 1.0048 2.9419 0.1582
C -0.6962 -1.2244 1.4311
H 2.8770 -0.5680 4.5375
C 0.5338 1.3177 -0.0299
H -1.8430 1.6878 -2.3893
H 1.1400 -1.5145 0.3419
C 1.6949 1.3982 1.9701
H -1.5155 -0.5162 1.4858
O -0.5466 -3.3189 0.4157
H -1.7054 2.1789 -0.6872
H -3.1309 1.3105 -1.2412
C 2.4016 -0.2970 3.6072
C 0.4188 -0.7246 0.5467
O -2.4906 -2.6652 1.1167
N -1.4587 0.1188 -0.9815
N 1.7627 2.6746 1.6039
H -0.1942 0.6802 -3.4775

Rotational constants (GHz): 0.486, 0.353, 0.245

**COc1ccc2c(c1)c(S(N)(=O)=O)cc1ccccc12, C15H13NO3S**

33
COc1ccc2c(c1)c(S(N)(=O)=O)cc1ccccc12
S -1.8524 -1.9763 1.2446
C -0.4002 2.6781 -1.1200
H 1.6891 2.4524 -1.2795
C 2.0271 -1.2541 0.5059
C 2.0521 0.0093 -0.1220
C 3.3054 0.5209 -0.5203
C -1.6242 0.8770 -0.0811
C -0.3879 -1.1466 0.7115
H -4.1847 1.4232 -0.9646
C 3.2244 -1.9661 0.7244
H -2.5437 0.4537 0.2816
H 5.4116 0.2274 -0.6184
C -3.9487 2.3511 -0.4408
H -3.6416 -2.0803 -0.0391
C 0.7790 -1.8138 0.9082
O -2.7121 2.8815 -0.8835
H -3.9359 2.1671 0.6343
C -1.6120 2.1169 -0.6792
N -2.6511 -2.2309 -0.1749
O -1.4538 -3.2304 1.7995
C 4.4317 -1.4439 0.3270
C 0.7727 1.9945 -0.9407
H 3.3711 1.4830 -1.0047
H 5.3476 -1.9915 0.4951
H -4.6953 3.1020 -0.6753
H -2.4563 -3.1498 -0.5481
H 3.1728 -2.9311 1.2108
C -0.4198 0.1613 0.0991
C 4.4655 -0.1887 -0.3017
H -0.4186 3.6522 -1.5869
O -2.6798 -1.0812 1.9911
C 0.8068 0.7226 -0.3255
H 0.7613 -2.7895 1.3730

Rotational constants (GHz): 0.427, 0.275, 0.173